Reaction enthalpies from bond strengths, calculated (isolated molecules, 298.15 K, bond dissociation enthalpies in kcal/mol, from a machine-learned potential, ±0.6 kcal/mol)

FC(F)(F)c1ccc2cc(Br)oc2c1 + C -> CC(F)(F)F + Brc1cc2ccccc2o1: ΔH -0.7 kcal/mol
  broken: C-C in FC(F)(F)c1ccc2cc(Br)oc2c1 110.7, C-H in C 104.7
  formed: C-C in CC(F)(F)F 102.9, C-H in Brc1cc2ccccc2o1 113.2

O=P(O)(O)OC([SiH3])CO + C -> CC([SiH3])CO + O=P(O)(O)O: ΔH -3.8 kcal/mol
  broken: C-O in O=P(O)(O)OC([SiH3])CO 90.8, C-H in C 104.7
  formed: C-C in CC([SiH3])CO 84.6, O-H in O=P(O)(O)O 114.7